**Vibrations (computed, isolated molecules, harmonic)**

O[C@@H](CF)[C@@H](O)CCl, C4H8ClFO2

Harmonic vibrations (cm^-1): 68, 86, 136, 179, 201, 281, 312, 376, 391, 441, 475, 533, 676, 787, 853, 927, 974, 1034, 1093, 1100, 1132, 1149, 1201, 1215, 1271, 1281, 1325, 1348, 1394, 1412, 1432, 1465, 1490, 1513, 3055, 3074, 3080, 3103, 3143, 3173, 3781, 3834
Zero-point energy: 79.8 kcal/mol
Entropy at 298.15 K (vibrations below 60 cm^-1 counted as 60): 394.1 J/(mol K)
Rotational constants (GHz): 2.543, 0.925, 0.796

CC/C(=N/c1cnc([Si](C)(C)C)nn1)c1cnccc1[C@@H](N)Cl, C15H21ClN6Si

Harmonic vibrations (cm^-1): 11, 22, 28, 41, 53, 71, 85, 88, 95, 111, 134, 143, 151, 158, 165, 166, 178, 191, 200, 208, 216, 256, 280, 285, 288, 313, 336, 364, 382, 412, 430, 460, 499, 524, 540, 567, 605, 615, 637, 653, 677, 682, 694, 709, 711, 723, 741, 764, 776, 795, 802, 820, 847, 855, 862, 870, 872, 873, 880, 946, 960, 974, 998, 1049, 1066, 1070, 1085, 1095, 1119, 1147, 1187, 1210, 1229, 1243, 1247, 1268, 1274, 1287, 1290, 1296, 1297, 1308, 1320, 1337, 1359, 1411, 1415, 1418, 1442, 1454, 1458, 1461, 1466, 1468, 1478, 1481, 1508, 1509, 1522, 1526, 1590, 1607, 1633, 1668, 1684, 3029, 3031, 3034, 3041, 3059, 3065, 3109, 3112, 3113, 3117, 3118, 3121, 3125, 3125, 3130, 3156, 3173, 3179, 3196, 3408, 3592
Zero-point energy: 218.5 kcal/mol
Entropy at 298.15 K (vibrations below 60 cm^-1 counted as 60): 708.4 J/(mol K)
Rotational constants (GHz): 0.415, 0.123, 0.119

O=C(O)CC(=S)OCF, C4H5FO3S

Harmonic vibrations (cm^-1): 38, 55, 72, 101, 164, 290, 339, 345, 506, 525, 541, 626, 654, 666, 810, 889, 934, 1079, 1097, 1150, 1159, 1195, 1239, 1296, 1315, 1357, 1408, 1456, 1467, 1518, 1826, 3076, 3101, 3148, 3180, 3770
Zero-point energy: 60.6 kcal/mol
Entropy at 298.15 K (vibrations below 60 cm^-1 counted as 60): 408.1 J/(mol K)
Rotational constants (GHz): 2.484, 0.783, 0.681

Cc1cc(N(C)[C@@H]2CN[C@@H]3CCCN[C@H]23)ncn1, C13H21N5

Harmonic vibrations (cm^-1): 26, 46, 55, 97, 126, 145, 172, 178, 211, 219, 232, 261, 288, 325, 355, 365, 388, 406, 451, 467, 502, 539, 555, 592, 610, 630, 667, 761, 769, 786, 810, 828, 843, 851, 888, 890, 904, 931, 956, 981, 988, 998, 1024, 1026, 1047, 1055, 1066, 1081, 1091, 1095, 1119, 1149, 1159, 1170, 1179, 1204, 1221, 1233, 1247, 1260, 1268, 1290, 1304, 1309, 1328, 1328, 1359, 1368, 1371, 1388, 1395, 1407, 1408, 1416, 1421, 1444, 1457, 1480, 1483, 1485, 1490, 1493, 1497, 1501, 1512, 1518, 1530, 1551, 1579, 1647, 2923, 2927, 2975, 2987, 3017, 3026, 3048, 3049, 3068, 3084, 3091, 3101, 3102, 3123, 3130, 3139, 3159, 3171, 3220, 3518, 3524
Zero-point energy: 215.8 kcal/mol
Entropy at 298.15 K (vibrations below 60 cm^-1 counted as 60): 528.2 J/(mol K)
Rotational constants (GHz): 0.946, 0.239, 0.228

Cc1cc(N(C)[C@@H]2CN[C@H]3CCCN[C@@H]32)ncn1, C13H21N5

Harmonic vibrations (cm^-1): 30, 54, 85, 106, 116, 143, 158, 172, 210, 225, 240, 289, 298, 323, 356, 366, 381, 399, 444, 467, 489, 506, 546, 564, 586, 627, 656, 738, 762, 790, 801, 808, 862, 869, 881, 901, 913, 944, 954, 984, 990, 998, 1012, 1030, 1047, 1056, 1068, 1097, 1122, 1133, 1143, 1146, 1162, 1170, 1176, 1199, 1208, 1231, 1249, 1268, 1276, 1280, 1292, 1308, 1345, 1348, 1359, 1368, 1379, 1381, 1384, 1398, 1406, 1416, 1424, 1447, 1464, 1479, 1485, 1487, 1489, 1492, 1499, 1502, 1509, 1510, 1526, 1548, 1579, 1644, 2875, 2939, 3008, 3033, 3045, 3046, 3046, 3057, 3072, 3083, 3089, 3097, 3104, 3118, 3119, 3138, 3140, 3168, 3221, 3516, 3536
Zero-point energy: 215.9 kcal/mol
Entropy at 298.15 K (vibrations below 60 cm^-1 counted as 60): 525.8 J/(mol K)
Rotational constants (GHz): 0.649, 0.317, 0.280

Cc1cc(N(C)[C@@H]2CN[C@H]3CCCN[C@H]32)ncn1, C13H21N5

Harmonic vibrations (cm^-1): 33, 47, 71, 97, 116, 132, 151, 179, 200, 220, 232, 272, 280, 320, 334, 369, 382, 390, 456, 466, 492, 534, 554, 592, 612, 629, 696, 714, 774, 785, 811, 822, 841, 847, 867, 888, 894, 948, 957, 977, 989, 998, 1008, 1018, 1048, 1058, 1066, 1070, 1079, 1099, 1124, 1152, 1159, 1169, 1178, 1209, 1216, 1223, 1239, 1255, 1258, 1296, 1308, 1323, 1333, 1338, 1352, 1358, 1371, 1378, 1389, 1398, 1403, 1412, 1425, 1456, 1464, 1483, 1484, 1486, 1492, 1494, 1498, 1505, 1512, 1524, 1530, 1548, 1581, 1646, 2936, 2992, 3012, 3014, 3034, 3037, 3050, 3053, 3070, 3076, 3086, 3090, 3095, 3116, 3123, 3140, 3152, 3170, 3223, 3521, 3556
Zero-point energy: 215.8 kcal/mol
Entropy at 298.15 K (vibrations below 60 cm^-1 counted as 60): 531.0 J/(mol K)
Rotational constants (GHz): 0.961, 0.232, 0.209